**Conformers, calculated (isolated molecules, atoms numbered as in the SMILES, hydrogens last, from a machine-learned potential, ±0.4 kJ/mol)**

CP(C)c1cnc2c([Si](C)(C)C)cccc2c1

conformer: shape, relative energy (kJ/mol)
- 1: C1-P2-C4-C5 -53°; C7-C8-Si9-C10 -179°, 0.00
- 2: C1-P2-C4-C5 -172°; C7-C8-Si9-C10 -63°, 0.41
- 3: C1-P2-C4-C5 -129°; C7-C8-Si9-C10 180°, 2.20
- 4: C1-P2-C4-C5 -29°; C7-C8-Si9-C10 -62°, 3.82

CP(C)c1cnc2c(c1)[C@H](C(F)(F)F)CCC2

- 1: C1-P2-C4-C5 -110°; C8-C10-C11-F12 -58°, 0.00
- 2: C1-P2-C4-C5 -54°; C8-C10-C11-F12 -59°, 0.22
- 3: C1-P2-C4-C5 -128°; C8-C10-C11-F12 -173°, 1.46
- 4: C1-P2-C4-C5 176°; C8-C10-C11-F12 68°, 2.97
- 5: C1-P2-C4-C5 135°; C8-C10-C11-F12 68°, 4.98

CP(C)c1cnc2c(c1)CCCCN2

- 1: C1-P2-C4-C5 -133°, 0.00
- 2: C1-P2-C4-C5 -49°, 1.25
- 3: C1-P2-C4-C5 -3°, 2.26
- 4: C1-P2-C4-C5 103°, 2.67
- 5: C1-P2-C4-C5 -131°, 5.62